## Bond strengths, calculated (gas phase, 298.15 K, some bonds left out, machine-learned potential, ±0.5 kcal/mol)

### C#CCC(C)(C)S

bond  radicals formed                         bond dissociation enthalpy (kcal/mol)
C-H   [C]#CCC(C)(C)S + [H] (hydrogen atom)    133.4
C-C   [C]#C + [CH2]C(C)(C)S                   124.7
C-H   C#CCC([CH2])(C)S + [H] (hydrogen atom)  100.8
C-H   C#C[CH]C(C)(C)S + [H] (hydrogen atom)   89.1
S-H   C#CCC(C)(C)[S] + [H] (hydrogen atom)    88.4
C-C   C#CC[C](C)S + [CH3] (methyl radical)    84.4
C-S   C#CC[C](C)C + [SH] (sulfanyl radical)   74.1
C-C   C#C[CH2] + C[C](C)S                     72.9

### CCCN=C(CS(C)=O)OC

bond  radicals formed                                bond dissociation enthalpy (kcal/mol)
C-H   [CH2]S(=O)CC(=NCCC)OC + [H] (hydrogen atom)    102.3
C-H   [CH2]CCN=C(CS(C)=O)OC + [H] (hydrogen atom)    102.3
C-H   C[CH]CN=C(CS(C)=O)OC + [H] (hydrogen atom)     99.6
C-H   [CH2]OC(CS(C)=O)=NCCC + [H] (hydrogen atom)    98.8
C-H   CCCN=C([CH]S(C)=O)OC + [H] (hydrogen atom)     96.2
C-O   CCCN=[C]CS(C)=O + C[O] (methoxy radical)       94.8
C-C   CCCN=[C]OC + [CH2]S(C)=O                       93.5
C-C   [CH3] (methyl radical) + [CH2]CN=C(CS(C)=O)OC  91.1
C-H   CC[CH]N=C(CS(C)=O)OC + [H] (hydrogen atom)     88.1
C-N   [CH2]CC + COC(=[N])CS(C)=O                     82.4
C-C   [CH2]C (ethyl radical) + [CH2]N=C(CS(C)=O)OC   78.6
C-O   CCCN=C([O])CS(C)=O + [CH3] (methyl radical)    73.9
C-S   CCCN=C(C[S]=O)OC + [CH3] (methyl radical)      55.1
C-S   [CH2]C(=NCCC)OC + C[S]=O                       47.2

### NCOC(=O)NCc1ccccc1

bond  radicals formed                                bond dissociation enthalpy (kcal/mol)
C-H   NCOC(=O)NCc1cc[c]cc1 + [H] (hydrogen atom)     112.8
C-H   NCOC(=O)NCc1c[c]ccc1 + [H] (hydrogen atom)     112.5
C-H   NCOC(=O)NCc1[c]cccc1 + [H] (hydrogen atom)     112.4
N-H   NCOC(=O)[N]Cc1ccccc1 + [H] (hydrogen atom)     107.4
N-H   [NH]COC(=O)NCc1ccccc1 + [H] (hydrogen atom)    103.6
C-N   NCO[C]=O + [NH]Cc1ccccc1                       100.7
C-O   NC[O] + O=[C]NCc1ccccc1                        98.7
C-H   N[CH]OC(=O)NCc1ccccc1 + [H] (hydrogen atom)    97.2
C-C   [CH2]NC(=O)OCN + [c]1ccccc1 (phenyl radical)   94.5
C-N   [NH2] (amino radical) + [CH2]OC(=O)NCc1ccccc1  90.4
C-O   [CH2]N + [O]C(=O)NCc1ccccc1                    87.3
C-N   [NH]C(=O)OCN + [CH2]c1ccccc1 (benzyl radical)  82.3
C-H   NCOC(=O)N[CH]c1ccccc1 + [H] (hydrogen atom)    80.5

### CC(=O)OCNC(=O)c1cccc(S)c1

bond  radicals formed                                      bond dissociation enthalpy (kcal/mol)
C-H   CC(=O)OCNC(=O)c1cc[c]c(S)c1 + [H] (hydrogen atom)    113.6
C-H   CC(=O)OCNC(=O)c1c[c]cc(S)c1 + [H] (hydrogen atom)    113.0
C-H   CC(=O)OCNC(=O)c1[c]c(S)ccc1 + [H] (hydrogen atom)    112.1
C-H   CC(=O)OCNC(=O)c1[c]ccc(S)c1 + [H] (hydrogen atom)    111.8
N-H   CC(=O)OC[N]C(=O)c1cccc(S)c1 + [H] (hydrogen atom)    109.2
C-C   CC(=O)OCN[C]=O + Sc1c[c]ccc1                         101.9
C-O   C[C]=O (acetyl radical) + [O]CNC(=O)c1cccc(S)c1      101.3
C-N   CC(=O)OC[NH] + O=[C]c1cccc(S)c1                      98.8
C-H   [CH2]C(=O)OCNC(=O)c1cccc(S)c1 + [H] (hydrogen atom)  98.5
C-N   [CH2]OC(C)=O + [NH]C(=O)c1cccc(S)c1                  98.1
C-H   CC(=O)O[CH]NC(=O)c1cccc(S)c1 + [H] (hydrogen atom)   97.7
C-C   [CH3] (methyl radical) + O=[C]OCNC(=O)c1cccc(S)c1    95.2
C-S   CC(=O)OCNC(=O)c1c[c]ccc1 + [SH] (sulfanyl radical)   87.9
C-O   CC([O])=O + [CH2]NC(=O)c1cccc(S)c1                   85.9
S-H   CC(=O)OCNC(=O)c1cccc([S])c1 + [H] (hydrogen atom)    81.7

### CN(O)C1([Si](C)(C)C)CCNC(N)N1

bond  radicals formed                                          bond dissociation enthalpy (kcal/mol)
N-H   CN(O)C1([Si](C)(C)C)CCNC([NH])N1 + [H] (hydrogen atom)   104.9
C-H   [CH2][Si](C)(C)C1(N(C)O)CCNC(N)N1 + [H] (hydrogen atom)  98.7
N-H   CN(O)C1([Si](C)(C)C)CC[N]C(N)N1 + [H] (hydrogen atom)    94.5
N-H   CN(O)C1([Si](C)(C)C)CCNC(N)[N]1 + [H] (hydrogen atom)    93.9
C-H   CN(O)C1([Si](C)(C)C)C[CH]NC(N)N1 + [H] (hydrogen atom)   92.2
C-H   [CH2]N(O)C1([Si](C)(C)C)CCNC(N)N1 + [H] (hydrogen atom)  92.0
C-Si  CN(O)C1([Si](C)C)CCNC(N)N1 + [CH3] (methyl radical)      90.5
C-H   CN(O)C1([Si](C)(C)C)CCN[C](N)N1 + [H] (hydrogen atom)    89.7
C-N   CN(O)C1([Si](C)(C)C)CCN[CH]N1 + [NH2] (amino radical)    84.6
C-Si  CN(O)[C]1CCNC(N)N1 + C[Si](C)C                           73.9
O-H   CN([O])C1([Si](C)(C)C)CCNC(N)N1 + [H] (hydrogen atom)    67.6
C-N   [CH3] (methyl radical) + C[Si](C)(C)C1([N]O)CCNC(N)N1    62.9
N-O   C[N]C1([Si](C)(C)C)CCNC(N)N1 + [OH] (hydroxyl radical)   54.5
C-N   C[N]O + C[Si](C)(C)[C]1CCNC(N)N1                         52.1

### CNC(=O)C(N)CC(=O)O

bond  radicals formed                                bond dissociation enthalpy (kcal/mol)
O-H   CNC(=O)C(N)CC([O])=O + [H] (hydrogen atom)     110.8
C-O   CNC(=O)C(N)C[C]=O + [OH] (hydroxyl radical)    110.3
N-H   C[N]C(=O)C(N)CC(=O)O + [H] (hydrogen atom)     109.4
N-H   CNC(=O)C([NH])CC(=O)O + [H] (hydrogen atom)    102.6
C-N   C[NH] + NC([C]=O)CC(=O)O                       99.3
C-N   [CH3] (methyl radical) + [NH]C(=O)C(N)CC(=O)O  98.4
C-H   CNC(=O)C(N)[CH]C(=O)O + [H] (hydrogen atom)    95.9
C-C   [CH2]C(N)C(=O)NC + O=[C]O                      95.2
C-H   [CH2]NC(=O)C(N)CC(=O)O + [H] (hydrogen atom)   93.3
C-H   CNC(=O)[C](N)CC(=O)O + [H] (hydrogen atom)     84.3
C-C   CN[C]=O + N[CH]CC(=O)O                         83.2
C-N   CNC(=O)[CH]CC(=O)O + [NH2] (amino radical)     83.0
C-C   CNC(=O)[CH]N + [CH2]C(=O)O                     72.3

### CS(=O)(=O)CNS(=O)(=O)C[N+](=O)[O-]

bond  radicals formed                                               bond dissociation enthalpy (kcal/mol)
N-H   CS(=O)(=O)C[N]S(=O)(=O)C[N+](=O)[O-] + [H] (hydrogen atom)    106.1
C-H   [CH2]S(=O)(=O)CNS(=O)(=O)C[N+](=O)[O-] + [H] (hydrogen atom)  104.9
C-H   CS(=O)(=O)CNS(=O)(=O)[CH][N+](=O)[O-] + [H] (hydrogen atom)   101.2
C-H   CS(=O)(=O)[CH]NS(=O)(=O)C[N+](=O)[O-] + [H] (hydrogen atom)   95.8
C-N   [CH2]S(C)(=O)=O + [NH]S(=O)(=O)C[N+](=O)[O-]                  94.4
N-S   CS(=O)(=O)C[NH] + O=[N+]([O-])C[S](=O)=O                      77.4
C-S   [CH3] (methyl radical) + O=[N+]([O-])CS(=O)(=O)NC[S](=O)=O    71.9
C-S   CS(=O)(=O)CN[S](=O)=O + [CH2][N+](=O)[O-]                     68.0
C-S   C[S](=O)=O + [CH2]NS(=O)(=O)C[N+](=O)[O-]                     65.6
C-N   [CH2]S(=O)(=O)NCS(C)(=O)=O + O=[N+][O-]                       54.7

### O=CCSCCCO

bond  radicals formed                         bond dissociation enthalpy (kcal/mol)
O-H   [O]CCCSCC=O + [H] (hydrogen atom)       105.9
C-H   O=CCSC[CH]CO + [H] (hydrogen atom)      98.5
C-H   O=CCS[CH]CCO + [H] (hydrogen atom)      95.8
C-O   [CH2]CCSCC=O + [OH] (hydroxyl radical)  95.5
C-H   O=CCSCC[CH]O + [H] (hydrogen atom)      94.6
C-H   O=[C]CSCCCO + [H] (hydrogen atom)       90.3
C-C   [CH2]CSCC=O + [CH2]O                    86.8
C-C   [CH2]SCC=O + [CH2]CO                    84.7
C-H   O=C[CH]SCCCO + [H] (hydrogen atom)      81.6
C-C   [CH]=O (formyl radical) + [CH2]SCCCO    77.6
C-S   O=CC[S] + [CH2]CCO                      76.9
C-S   [CH2]C=O + OCCC[S]                      67.8